Dissociation curves, calculated (gas phase, molecules kept rigid in the shapes that they have in contact, zero with the same shapes far apart, ±0.1 kcal/mol)

**CP(C)CS and benzonitrile, N#Cc1ccccc1, P···C**

distance (Å): energy (kcal/mol)
3.23: -3.9
3.43: -5.8
3.63: -6.2
3.83: -5.9
4.03: -5.3
4.33: -4.3
4.63: -3.3
5.13: -2.1
5.63: -1.4
6.63: -0.6
7.63: -0.3
9.63: -0.1

**C=C(C)C(C)=O and tetrahydrofuran, C1CCOC1, C···O**

2.66: -2.9
2.86: -5.4
3.06: -5.9
3.26: -5.6
3.46: -4.9
3.76: -3.8
4.06: -2.9
4.56: -1.7
5.06: -1.1
6.06: -0.5
7.06: -0.3
9.06: -0.1

**O=C(O)CNO and water, O, H···O**

1.37: -3.6
1.57: -10.1
1.77: -11.4
1.97: -10.7
2.17: -9.3
2.47: -7.0
2.77: -5.1
3.27: -3.0
3.77: -1.8
4.77: -0.7
5.77: -0.3
7.77: -0.1

**C#C[C@@H]1CCO1 and furan, c1ccoc1, O···C**

2.78: -1.6
2.98: -4.0
3.18: -4.6
3.38: -4.3
3.58: -3.7
3.88: -2.8
4.18: -2.1
4.68: -1.2
5.18: -0.8
6.18: -0.3
7.18: -0.2
9.18: -0.1

**O[C@@H]([SiH3])S and dimethyl sulfide, CSC, H···S**

1.89: -3.0
2.09: -6.3
2.29: -7.0
2.49: -6.6
2.69: -5.7
2.99: -4.4
3.29: -3.2
3.79: -1.9
4.29: -1.1
5.29: -0.5
6.29: -0.2
8.29: -0.1

**Sc1ccon1 and methane, C, C···C**

3.14: -0.4
3.34: -1.4
3.54: -1.6
3.74: -1.5
3.94: -1.3
4.24: -0.9
4.54: -0.7
5.04: -0.4
5.54: -0.2
6.54: -0.1
7.54: 0.0
9.54: 0.0